Computed conformers (isolated molecules, atoms numbered as in the SMILES, hydrogens last, from a machine-learned potential, ±0.4 kJ/mol)

COC1=C[C@@H]([SiH3])C1:

conformer,shape,relative energy (kJ/mol)
1,C1-O2-C3-C4 0°,0.00
2,C1-O2-C3-C4 178°,12.62

C=CC[C@@H]1CCC=C[C@H]1C(=C)C:

conformer,shape,relative energy (kJ/mol)
1,C1-C2-C3-C4 119°; C2-C3-C4-C5 -65°; C8-C9-C10-C11 -114°,0.00
2,C1-C2-C3-C4 117°; C2-C3-C4-C5 60°; C8-C9-C10-C11 -113°,1.15
3,C1-C2-C3-C4 123°; C2-C3-C4-C5 -59°; C8-C9-C10-C11 24°,2.43
4,C1-C2-C3-C4 -112°; C2-C3-C4-C5 62°; C8-C9-C10-C11 -114°,2.61
5,C1-C2-C3-C4 -110°; C2-C3-C4-C5 -57°; C8-C9-C10-C11 24°,4.72